**Bonds broken and formed (computed, isolated molecules, 298.15 K, bond dissociation enthalpies in kJ/mol, machine-learned potential, ±2 kJ/mol)**

CN(C)N1CC(S(C)(=O)=O)CC1=O + N -> CS(N)(=O)=O + CN(C)N1CCCC1=O; broken S-C in CN(C)N1CC(S(C)(=O)=O)CC1=O 291.0, N-H in N 448.6; formed S-N in CS(N)(=O)=O 328.2, C-H in CN(C)N1CCCC1=O 410.1; ΔH 739.6 - 738.3 = 1.3 kJ/mol

CN1CC(Br)CC1=O + C -> CCN1CC(Br)CC1=O + [H][H]; broken C-H in CN1CC(Br)CC1=O 390.9, C-H in C 438.0; formed C-C in CCN1CC(Br)CC1=O 347.4, H-H in [H][H] 435.4; ΔH 828.9 - 782.8 = 46.1 kJ/mol